## Calculated conformers (gas phase, atoms numbered as in the SMILES, hydrogens last, ±0.4 kJ/mol)

### CC(C)[C@H]1CC[C@]23CCCC[C@H]2CN(C#N)[C@@H]3C1

| conformer | shape | relative energy (kJ/mol) |
| --- | --- | --- |
| 1 | C1-C2-C4-C5 57°; C2 on C4 equatorial; C8 on C7 axial; C12 on C7 equatorial; N14 on C17 axial; C6 on C7 equatorial; C17 on C7 axial; C13 on C12 equatorial | 0.0 |
| 2 | C1-C2-C4-C5 169°; C2 on C4 equatorial; C8 on C7 axial; C12 on C7 equatorial; N14 on C17 axial; C6 on C7 equatorial; C17 on C7 axial; C13 on C12 equatorial | 0.2 |
| 3 | C1-C2-C4-C5 176° | 13.0 |
| 4 | C1-C2-C4-C5 56° | 15.5 |
| 5 | C1-C2-C4-C5 -73° | 16.3 |

### CC(C)[C@H]1CC[C@]23CCCC[C@@H]2CN(C#N)[C@@H]3C1

| conformer | shape | relative energy (kJ/mol) |
| --- | --- | --- |
| 1 | C1-C2-C4-C5 -179°; C2 on C4 equatorial; C8 on C7 axial; C12 on C7 equatorial; N14 on C17 axial; C6 on C7 axial; C17 on C7 equatorial; C13 on C12 equatorial | 0.0 |
| 2 | C1-C2-C4-C5 68°; C2 on C4 equatorial; C8 on C7 axial; C12 on C7 equatorial; N14 on C17 axial; C6 on C7 axial; C17 on C7 equatorial; C13 on C12 equatorial | 0.6 |
| 3 | C1-C2-C4-C5 169° | 20.4 |
| 4 | C1-C2-C4-C5 -57° | 20.6 |
| 5 | C1-C2-C4-C5 67° | 24.4 |

### CC(C)[C@H]1CC[C@@]23CCCC[C@H]2CN(C#N)[C@H]3C1

| conformer | shape | relative energy (kJ/mol) |
| --- | --- | --- |
| 1 | C1-C2-C4-C5 -55° | 0.0 |
| 2 | C1-C2-C4-C5 57° | 0.8 |
| 3 | C1-C2-C4-C5 54° | 20.6 |
| 4 | C1-C2-C4-C5 83° | 21.4 |
| 5 | C1-C2-C4-C5 -49° | 21.5 |

### CC(C)[C@H]1CC[C@@H]2[C@H](CC[C@@]2(C)CNC2CCCCC2)CN1

| conformer | shape | relative energy (kJ/mol) |
| --- | --- | --- |
| 1 | C1-C2-C4-C5 56°; C10-C11-C13-N14 -81°; C11-C13-N14-C15 73°; C13-N14-C15-C16 -175°; N14 on C15 equatorial | 0.0 |
| 2 | C1-C2-C4-C5 56°; C10-C11-C13-N14 174°; C11-C13-N14-C15 179°; C13-N14-C15-C16 58°; N14 on C15 equatorial | 0.7 |
| 3 | C1-C2-C4-C5 55°; C10-C11-C13-N14 -66°; C11-C13-N14-C15 170°; C13-N14-C15-C16 52°; N14 on C15 equatorial | 0.9 |
| 4 | C1-C2-C4-C5 162°; C10-C11-C13-N14 59°; C11-C13-N14-C15 166°; C13-N14-C15-C16 -176°; N14 on C15 equatorial | 4.4 |
| 5 | C1-C2-C4-C5 -63°; C10-C11-C13-N14 175°; C11-C13-N14-C15 -175°; C13-N14-C15-C16 -73°; N14 on C15 equatorial | 5.1 |

### CC(C)[C@H]1CC[C@H]2[C@H]1CCCN2CSc1ccnc2ccccc12

| conformer | shape | relative energy (kJ/mol) |
| --- | --- | --- |
| 1 | C1-C2-C4-C5 67°; C11-N12-C13-S14 -60°; N12-C13-S14-C15 -88°; C13-S14-C15-C16 -61°; C6 on C7 equatorial; C4 on C8 equatorial; C13 on N12 equatorial | 0.0 |
| 2 | C1-C2-C4-C5 166°; C11-N12-C13-S14 -67°; N12-C13-S14-C15 -73°; C13-S14-C15-C16 6°; C6 on C7 equatorial; C4 on C8 equatorial; C13 on N12 axial | 35.0 |
| 3 | C1-C2-C4-C5 69°; C11-N12-C13-S14 -96°; N12-C13-S14-C15 -60°; C13-S14-C15-C16 -92°; C6 on C7 equatorial; C4 on C8 equatorial; C13 on N12 axial | 35.2 |
| 4 | C1-C2-C4-C5 63°; C11-N12-C13-S14 -80°; N12-C13-S14-C15 75°; C13-S14-C15-C16 -117° | 36.9 |
| 5 | C1-C2-C4-C5 -65°; C11-N12-C13-S14 -65°; N12-C13-S14-C15 -75°; C13-S14-C15-C16 14°; C6 on C7 equatorial; C4 on C8 equatorial; C13 on N12 axial | 39.1 |

### CC(C)[C@H]1CC[C@H]2[C@@H]1CCCN2CSc1ccnc2ccccc12

| conformer | shape | relative energy (kJ/mol) |
| --- | --- | --- |
| 1 | C1-C2-C4-C5 54°; C11-N12-C13-S14 -68°; N12-C13-S14-C15 -75°; C13-S14-C15-C16 15°; C6 on C7 axial; C4 on C8 equatorial; C13 on N12 equatorial | 0.0 |
| 2 | C1-C2-C4-C5 65°; C11-N12-C13-S14 -67°; N12-C13-S14-C15 -90°; C13-S14-C15-C16 -51°; C6 on C7 axial; C4 on C8 equatorial; C13 on N12 axial | 0.5 |
| 3 | C1-C2-C4-C5 168°; C11-N12-C13-S14 -69°; N12-C13-S14-C15 -72°; C13-S14-C15-C16 8°; C6 on C7 axial; C4 on C8 equatorial; C13 on N12 equatorial | 1.6 |
| 4 | C1-C2-C4-C5 -67°; C11-N12-C13-S14 -95°; N12-C13-S14-C15 -62°; C13-S14-C15-C16 -88°; C6 on C7 axial; C4 on C8 equatorial; C13 on N12 equatorial | 2.5 |
| 5 | C1-C2-C4-C5 -64°; C11-N12-C13-S14 -157°; N12-C13-S14-C15 -89°; C13-S14-C15-C16 -52°; C6 on C7 axial; C4 on C8 equatorial; C13 on N12 equatorial | 3.8 |